## Computed bond dissociation enthalpy by substituent (gas phase, 298.15 K, ±0.6 kcal/mol)

substituent,molecule,product,bond dissociation enthalpy (kcal/mol)
bromo,N#Cc1ccc(C(NBr)C(=O)O)cc1,N#Cc1ccc(C([N]Br)C(=O)O)cc1 + [H],92.5
cyano,N#CNC(C(=O)O)c1ccc(C#N)cc1,N#C[N]C(C(=O)O)c1ccc(C#N)cc1 + [H],95.4
ethyl,CCNC(C(=O)O)c1ccc(C#N)cc1,CC[N]C(C(=O)O)c1ccc(C#N)cc1 + [H],95.8
propargyl,C#CCNC(C(=O)O)c1ccc(C#N)cc1,C#CC[N]C(C(=O)O)c1ccc(C#N)cc1 + [H],99.1
methoxymethyl,COCNC(C(=O)O)c1ccc(C#N)cc1,COC[N]C(C(=O)O)c1ccc(C#N)cc1 + [H],100.3